Heats of reaction, calculated (isolated molecules, 298.15 K, from a machine-learned potential, ±3 kJ/mol)

reaction	type	ΔH (kJ/mol)	ΔG (kJ/mol)
C#Cc1cccc(OC(C)=O)n1 + nitric acid, O[N+](=O)[O-] → C#Cc1ccc([N+](=O)[O-])c(OC(C)=O)n1 + water, O	nitration of the aromatic ring with nitric acid	-103.0	-95.2
C#Cc1cccc(OC(C)=O)n1 + chlorine, ClCl → C#Cc1cc(Cl)cc(OC(C)=O)n1 + hydrogen chloride, Cl	chlorination of the aromatic ring	-118.6	-116.8
C#Cc1cccc(S)n1 + hydrogen, [H][H] → C=Cc1cccc(S)n1	hydrogenation of the C#C bond to C=C	-185.3	-148.0
C#Cc1cccc(SC)n1 + nitric acid, O[N+](=O)[O-] → C#Cc1nc(SC)ccc1[N+](=O)[O-] + water, O	nitration of the aromatic ring with nitric acid	-101.6	-95.5
C#Cc1cccc(SC)n1 + methane, C → acetylene, C#C + CSc1cccc(C)n1	exchange of groups with methane	19.9	18.1
C#Cc1cccc([N+](=O)[O-])n1 + hydrogen, [H][H] → C=Cc1cccc([N+](=O)[O-])n1	hydrogenation of the C#C bond to C=C	-190.1	-152.5
C#Cc1cccc([N+](=O)[O-])n1 + chlorine, ClCl → C#Cc1cc(Cl)cc([N+](=O)[O-])n1 + hydrogen chloride, Cl	chlorination of the aromatic ring	-115.3	-113.3
C=Cc1cccc(Br)n1 + hydrogen chloride, Cl → CC(Cl)c1cccc(Br)n1	addition of hydrogen chloride to the C=C bond	-57.5	-12.4
C=Cc1cccc(Br)n1 + hydrogen bromide, Br → BrCCc1cccc(Br)n1	addition of hydrogen bromide to the C=C bond	-64.7	-19.0
C=Cc1cccc(C#N)n1 + water, O → CC(O)c1cccc(C#N)n1	addition of water to the C=C bond	-45.0	2.3
C=Cc1cccc(C#N)n1 + water, O → N#Cc1cccc(CCO)n1	addition of water to the C=C bond	-35.5	12.4
C=Cc1cccc(C(=O)OC)n1 + nitric acid, O[N+](=O)[O-] → C=Cc1nc(C(=O)OC)ccc1[N+](=O)[O-] + water, O	nitration of the aromatic ring with nitric acid	-100.9	-95.5
C=Cc1cccc(C(=O)OC)n1 + nitric acid, O[N+](=O)[O-] → C=Cc1cc([N+](=O)[O-])cc(C(=O)OC)n1 + water, O	nitration of the aromatic ring with nitric acid	-114.4	-108.6
C=Cc1cccc(C(C)(C)C)n1 + water, O → CC(O)c1cccc(C(C)(C)C)n1	addition of water to the C=C bond	-48.7	-0.9
C=Cc1cccc(C(C)(C)C)n1 + chlorine, ClCl → C=Cc1cc(Cl)cc(C(C)(C)C)n1 + hydrogen chloride, Cl	chlorination of the aromatic ring	-124.6	-122.5